Relaxed molecules, computed positions (Å). Atoms in no particular order

N1: at (0.571, 1.245, 4.769)
H2: at (-2.700, -0.506, -0.141)
H3: at (-0.010, -1.249, 0.993)
H4: at (-2.245, 2.375, 1.364)
C5: at (-1.218, 0.521, 1.030)
H6: at (-2.356, 1.142, -0.676)
C7: at (-0.931, 1.918, 2.986)
C8: at (0.331, -0.115, 2.774)
H9: at (1.562, 0.927, -2.843)
H10: at (2.746, -0.456, -4.340)
C11: at (-1.527, 1.666, 1.757)
H12: at (-0.716, -2.216, -2.954)
C13: at (1.159, -1.182, -3.144)
C14: at (-0.076, 0.486, -1.700)
H15: at (0.412, -2.543, -1.662)
C16: at (0.892, 0.127, -2.554)
O17: at (-1.043, -0.354, -1.244)
H18: at (0.587, 2.210, 5.055)
C19: at (0.008, 1.029, 3.510)
C20: at (-1.908, 0.229, -0.275)
H21: at (1.057, -0.814, 3.168)
C22: at (-0.278, -0.364, 1.554)
H23: at (-0.137, 1.505, -1.335)
H24: at (2.373, -2.260, -4.497)
H25: at (0.682, -3.263, -3.258)
C26: at (0.338, -2.373, -2.735)
H27: at (-1.189, 2.811, 3.541)
H28: at (1.469, 0.809, 4.901)
C29: at (2.148, -1.306, -4.043)

SMILES: C=C(C)/C=C\OCc1ccc(N)cc1

---

H1: at (2.378, -0.027, 2.377)
C2: at (-1.975, -0.601, -2.460)
O3: at (1.169, 1.331, 3.453)
C4: at (-1.158, -0.168, -3.486)
C5: at (-1.409, -0.815, -1.207)
C6: at (0.547, -0.779, 0.387)
H7: at (-0.069, -1.458, 0.979)
C8: at (0.740, -0.163, -2.047)
F9: at (-1.694, 0.041, -4.701)
H10: at (-3.026, -0.767, -2.644)
H11: at (-2.033, -1.153, -0.391)
H12: at (-0.455, -0.024, 3.654)
H13: at (1.119, -0.532, 4.477)
H14: at (0.799, 0.389, -4.138)
H15: at (-1.103, 1.329, 0.493)
N16: at (-0.668, 1.096, 1.376)
C17: at (0.624, 0.023, 3.691)
C18: at (-0.049, -0.600, -0.982)
C19: at (0.658, 0.546, 1.144)
H20: at (1.543, -1.220, 0.299)
C21: at (0.195, 0.056, -3.306)
H22: at (-0.585, 1.950, 1.912)
H23: at (1.799, 0.003, -1.894)
H24: at (1.297, 1.218, 0.553)
C25: at (1.354, 0.322, 2.462)

SMILES: N[C@H](Cc1ccc(F)cc1)[C@@H]1CO1